Proton affinities (calculated, gas phase, 298.15 K, machine-learned potential, ±0.6 kcal/mol)

COc1nc(C(C)(C)C)co1

ion formed: atom, proton affinity (kcal/mol)
COc1[nH+]c(C(C)(C)C)co1: N, 222.7
C[OH+]c1nc(C(C)(C)C)co1: O, 172.4

CS(=O)(=O)CC=Cc1cccc(C(F)(F)F)c1

CS(=O)(=[OH+])CC=Cc1cccc(C(F)(F)F)c1: O, 195.0